Calculated geometry (gas phase, Å, at the energy minimum)

CCc1nsnc1/C=N/c1cn[nH]n1, C7H8N6S

Rotational constants (GHz): 1.451, 0.303, 0.256

22
CCc1nsnc1/C=N/c1cn[nH]n1
C 1.372 1.250 1.910
C -0.119 0.999 2.129
C -0.954 1.785 1.170
N -1.492 2.935 1.542
S -2.298 3.546 0.266
N -1.999 2.376 -0.810
C -1.248 1.464 -0.199
C -0.851 0.293 -0.971
N -0.098 -0.614 -0.473
C 0.226 -1.705 -1.277
C 1.112 -2.738 -0.942
N 1.168 -3.599 -1.956
N 0.335 -3.070 -2.839
N -0.261 -1.943 -2.501
H 1.607 2.305 2.045
H 1.960 0.675 2.624
H 1.668 0.951 0.907
H -0.332 -0.060 1.998
H -0.407 1.296 3.135
H -1.235 0.250 -1.990
H 1.687 -2.882 -0.046
H 0.159 -3.511 -3.723

CCc1nsnc1/C=N\c1cn[nH]n1, C7H8N6S

Rotational constants (GHz): 1.023, 0.451, 0.385

22
CCc1nsnc1/C=N\c1cn[nH]n1
C -2.369 0.595 -1.442
C -2.454 1.147 -0.019
C -1.674 0.302 0.936
N -2.251 -0.652 1.648
S -1.080 -1.398 2.496
N 0.200 -0.545 1.984
C -0.259 0.352 1.125
C 0.638 1.336 0.481
N 1.775 1.127 -0.055
C 2.245 -0.180 -0.203
C 3.537 -0.656 0.064
N 3.592 -1.939 -0.285
N 2.379 -2.177 -0.752
N 1.523 -1.166 -0.736
H -2.790 -0.409 -1.482
H -2.922 1.229 -2.132
H -1.335 0.538 -1.780
H -3.488 1.178 0.316
H -2.069 2.168 0.004
H 0.289 2.366 0.484
H 4.382 -0.148 0.489
H 2.129 -3.069 -1.137

CCc1oc(/C=C/SC)nc1N(N)C#N, C9H12N4OS

Rotational constants (GHz): 1.169, 0.227, 0.195

27
CCc1oc(/C=C/SC)nc1N(N)C#N
C -2.433 0.963 1.794
C -1.239 0.074 2.142
C -0.101 0.253 1.209
O -0.235 -0.249 -0.068
C 0.921 0.056 -0.701
C 1.112 -0.368 -2.065
C 0.189 -1.068 -2.743
S 0.380 -1.554 -4.398
C -1.089 -2.578 -4.588
N 1.762 0.724 0.032
C 1.111 0.860 1.241
N 1.733 1.595 2.260
N 3.107 1.400 2.527
C 1.007 2.113 3.254
N 0.341 2.575 4.086
H -2.158 2.014 1.869
H -3.256 0.777 2.481
H -2.779 0.768 0.781
H -0.893 0.297 3.150
H -1.535 -0.976 2.125
H 2.053 -0.078 -2.510
H -0.742 -1.347 -2.266
H -1.050 -3.438 -3.925
H -1.094 -2.923 -5.619
H -1.989 -1.996 -4.405
H 3.606 1.700 1.699
H 3.272 0.405 2.639

CCc1oc(/C=C\SC)nc1N(N)C#N, C9H12N4OS

Rotational constants (GHz): 0.940, 0.304, 0.240

27
CCc1oc(/C=C\SC)nc1N(N)C#N
C 3.674 -1.478 -0.248
C 2.505 -1.907 0.639
C 1.310 -1.050 0.465
O 1.320 0.218 0.999
C 0.130 0.764 0.657
C -0.158 2.094 1.114
C -1.313 2.741 0.865
S -2.661 2.130 -0.038
C -3.757 3.555 0.121
N -0.621 -0.021 -0.062
C 0.128 -1.168 -0.188
N -0.360 -2.251 -0.941
N -1.738 -2.319 -1.245
C 0.464 -2.843 -1.813
N 1.234 -3.365 -2.509
H 3.406 -1.566 -1.299
H 3.952 -0.445 -0.044
H 4.542 -2.109 -0.063
H 2.217 -2.931 0.405
H 2.799 -1.885 1.690
H 0.611 2.586 1.691
H -1.439 3.743 1.253
H -4.015 3.733 1.162
H -4.661 3.309 -0.431
H -3.307 4.442 -0.316
H -2.048 -1.379 -1.468
H -2.215 -2.599 -0.396

CCc1oc(NN)c(S(=O)(=O)CNCNO)c1C=O, C9H16N4O5S

Rotational constants (GHz): 0.403, 0.267, 0.244

35
CCc1oc(NN)c(S(=O)(=O)CNCNO)c1C=O
C 1.756 -4.075 -0.590
C 0.470 -3.419 -0.087
C 0.460 -1.953 -0.313
O 1.434 -1.246 0.351
C 1.283 0.063 0.036
N 2.138 0.926 0.645
N 3.415 0.488 1.051
C 0.228 0.232 -0.824
S -0.114 1.734 -1.625
O 0.796 2.689 -1.030
O -0.109 1.555 -3.045
C -1.789 2.182 -1.114
N -2.094 1.996 0.268
C -1.327 2.765 1.237
N -1.942 2.728 2.543
O -1.945 1.343 2.951
C -0.304 -1.099 -1.045
C -1.485 -1.490 -1.805
O -2.292 -0.704 -2.255
H 2.626 -3.646 -0.096
H 1.741 -5.143 -0.384
H 1.868 -3.932 -1.663
H -0.396 -3.850 -0.586
H 0.350 -3.609 0.981
H 2.125 1.849 0.236
H 3.311 -0.037 1.908
H 3.809 -0.135 0.354
H -1.854 3.235 -1.397
H -2.443 1.583 -1.741
H -2.091 1.015 0.517
H -0.297 2.424 1.356
H -1.306 3.806 0.911
H -2.931 2.924 2.416
H -1.466 1.374 3.781
H -1.625 -2.574 -1.939

CCc1oc(OC)cc1[C@H](Cl)/C(=N/O)C(F)(F)F, C10H11ClF3NO3

Rotational constants (GHz): 0.487, 0.271, 0.231

29
CCc1oc(OC)cc1[C@H](Cl)/C(=N/O)C(F)(F)F
C 2.040 1.227 -2.656
C 0.708 1.272 -1.910
C 0.479 0.071 -1.070
O 0.311 -1.118 -1.739
C 0.140 -2.070 -0.800
O -0.032 -3.289 -1.309
C -0.207 -4.288 -0.313
C 0.183 -1.562 0.456
C 0.409 -0.151 0.267
C 0.542 0.922 1.300
Cl 1.275 0.292 2.813
C -0.733 1.648 1.622
N -0.711 2.903 1.380
O -1.911 3.533 1.651
C -1.959 0.934 2.166
F -1.719 -0.365 2.343
F -2.328 1.434 3.343
F -2.989 1.037 1.328
H 2.163 2.113 -3.277
H 2.089 0.350 -3.299
H 2.872 1.179 -1.955
H -0.113 1.364 -2.624
H 0.660 2.151 -1.266
H -0.345 -5.223 -0.843
H -1.085 -4.069 0.295
H 0.675 -4.347 0.326
H 0.079 -2.088 1.385
H 1.225 1.689 0.946
H -1.718 4.450 1.440